Conformers (computed, isolated molecules, atoms numbered as in the SMILES, hydrogens last, from a machine-learned potential, ±0.1 kcal/mol)

**C(=N/C1CCCCC1)/C1CCCC1**

conformer  shape                                                       energy above the lowest (kcal/mol)
1          C1-N2-C3-C4 -149°; N2-C1-C9-C10 -133°; N2 on C3 equatorial  0.00
2          C1-N2-C3-C4 -121°; N2-C1-C9-C10 57°; N2 on C3 equatorial    1.93
3          C1-N2-C3-C4 151°; N2-C1-C9-C10 121°                         5.63
4          C1-N2-C3-C4 104°; N2-C1-C9-C10 -84°; N2 on C3 equatorial    6.12
5          C1-N2-C3-C4 83°; N2-C1-C9-C10 117°                          6.76

**CO[C@@H]1CCCC[C@@H]1O[C@@H]1CCCCN1**

conformer  shape                                                                                                                energy above the lowest (kcal/mol)
1          C1-O2-C3-C4 -75°; C7-C8-O9-C10 139°; C8-O9-C10-C11 -89°; O2 on C3 equatorial; O9 on C8 axial; O9 on C10 axial        0.00
2          C1-O2-C3-C4 -156°; C7-C8-O9-C10 88°; C8-O9-C10-C11 -162°; O2 on C3 axial; O9 on C8 equatorial; O9 on C10 axial       0.04
3          C1-O2-C3-C4 -85°; C7-C8-O9-C10 83°; C8-O9-C10-C11 -171°; O2 on C3 axial; O9 on C8 equatorial; O9 on C10 axial        2.25
4          C1-O2-C3-C4 -145°; C7-C8-O9-C10 153°; C8-O9-C10-C11 -87°; O2 on C3 axial; O9 on C8 equatorial; O9 on C10 axial       4.20
5          C1-O2-C3-C4 -77°; C7-C8-O9-C10 -175°; C8-O9-C10-C11 -59°; O2 on C3 axial; O9 on C8 equatorial; O9 on C10 equatorial  5.37

**CO[C@@H]1CCCC[C@H]1O[C@@H]1CCCCN1**

conformer  shape                                                                                                                       energy above the lowest (kcal/mol)
1          C1-O2-C3-C4 -83°; C7-C8-O9-C10 -135°; C8-O9-C10-C11 -164°; O2 on C3 equatorial; O9 on C8 equatorial; O9 on C10 equatorial   0.00
2          C1-O2-C3-C4 -135°; C7-C8-O9-C10 -130°; C8-O9-C10-C11 -169°; O2 on C3 equatorial; O9 on C8 equatorial; O9 on C10 equatorial  0.32
3          C1-O2-C3-C4 -82°; C7-C8-O9-C10 67°; C8-O9-C10-C11 -154°; O2 on C3 equatorial; O9 on C8 equatorial; O9 on C10 equatorial     3.61
4          C1-O2-C3-C4 -88°; C7-C8-O9-C10 -96°; C8-O9-C10-C11 -88°; O2 on C3 equatorial; O9 on C8 equatorial; O9 on C10 equatorial     4.05
5          C1-O2-C3-C4 -136°; C7-C8-O9-C10 -89°; C8-O9-C10-C11 -80°                                                                    5.56